Reaction energies, computed (gas phase, 298.15 K, ±0.4 to 0.8 kcal/mol):

reaction: type | ΔH (kcal/mol) | Gibbs energy of reaction (kcal/mol)
- C#CC[SiH2]CSC + chlorine, ClCl = C#CC(Cl)[SiH2]CSC + hydrogen chloride, Cl: chlorination of a saturated carbon | -24.0 | -23.5
- C#CC[SiH2]OC + hydrogen, [H][H] = C=CC[SiH2]OC: hydrogenation of the C#C bond to C=C | -39.3 | -30.8
- C#C[SiH2]CO + hydrogen, [H][H] = C=C[SiH2]CO: hydrogenation of the C#C bond to C=C | -33.4 | -24.7
- C#C[SiH2]COc1ccccc1 + chlorine, ClCl = C#C[SiH2]COc1ccc(Cl)cc1 + hydrogen chloride, Cl: chlorination of the aromatic ring | -29.0 | -28.4
- C#C[SiH2]Cc1ccc(OC)cc1 + nitric acid, O[N+](=O)[O-] = C#C[SiH2]Cc1ccc(OC)cc1[N+](=O)[O-] + water, O: nitration of the aromatic ring with nitric acid | -29.5 | -27.4
- C#C[SiH2]Cc1ccncc1 + nitric acid, O[N+](=O)[O-] = C#C[SiH2]Cc1ccncc1[N+](=O)[O-] + water, O: nitration of the aromatic ring with nitric acid | -27.2 | -25.2
- C=C(C)C[SiH2]C1CC1 + chlorine, ClCl = C=C(C)C(Cl)[SiH2]C1CC1 + hydrogen chloride, Cl: chlorination of a saturated carbon | -27.2 | -26.8
- C=CCC[SiH2]C1CCC1 + methane, C = propene, C=CC + CC[SiH2]C1CCC1: exchange of groups with methane | 2.8 | 0.7